Electron affinities of radicals, computed (isolated molecules, 298.15 K, ±0.6 kcal/mol):

radical: anion; electron affinity (kcal/mol)
C[N]c1[nH]c(NC(NC)[Si](C)(C)C)cc1C#CCCO: C[N-]c1[nH]c(NC(NC)[Si](C)(C)C)cc1C#CCCO; 35.2
CNC1=C(C#CCCO)C=C(NC(NC)[Si](C)(C)C)[N]1: CNc1[n-]c(NC(NC)[Si](C)(C)C)cc1C#CCCO; 33.7
CNc1[nH]c([N]C(NC)[Si](C)(C)C)cc1C#CCCO: CNc1[nH]c([N-]C(NC)[Si](C)(C)C)cc1C#CCCO; 24.7
CNc1[nH]c(NC(NC)[Si](C)(C)C)cc1C#CCC[O]: CNc1[nH]c(NC(NC)[Si](C)(C)C)cc1C#CCC[O-]; 45.6
CSc1cc(C([NH])=O)oc1C(C)C: CSc1cc(C([NH-])=O)oc1C(C)C; 71.8
C[N]C1(N)CCCC1: C[N-]C1(N)CCCC1; 22.2
CNC1([NH])CCCC1: CNC1([NH-])CCCC1; 25.4
[CH2]C(=O)Nc1ccc(N(C)C(=O)C2CCCC2O)cc1B(O)O: [CH2-]C(=O)Nc1ccc(N(C)C(=O)C2CCCC2O)cc1B(O)O; 53.7
CC(=O)Nc1ccc(N(C)C(=O)[C]2CCCC2O)cc1B(O)O: CC(=O)Nc1ccc(N(C)C(=O)[C-]2CCCC2O)cc1B(O)O; 53.0
CC(=O)Nc1ccc(N(C)C(=O)C2CCCC2[O])cc1B(O)O: CC(=O)Nc1ccc(N(C)C(=O)C2CCCC2[O-])cc1B(O)O; 62.3
CC(=O)Nc1ccc(N(C)C(=O)C2CCCC2O)cc1B([O])O: CC(=O)Nc1ccc(N(C)C(=O)C2CCCC2O)cc1B([O-])O; 95.5
CSC1=CC=C(Cc2ccccc2)[N]1: CSc1ccc(Cc2ccccc2)[n-]1; 51.2
[CH2]S(=O)(=O)C1OC1C1CC1: [CH2-]S(=O)(=O)C1OC1C1CC1; 55.6
CS(=O)(=O)[C]1OC1C1CC1: CS(=O)(=O)[C-]1OC1C1CC1; 51.7
CC[CH]C(=O)CCc1ccccc1: CC[CH-]C(=O)CCc1ccccc1; 44.0
CCCC(=O)[CH]Cc1ccccc1: CCCC(=O)[CH-]Cc1ccccc1; 45.7